# Heats of reaction, calculated (gas phase, 298.15 K, from a machine-learned potential, ±3 kJ/mol)

{"reaction": "N=Cc1ccc(N)cc1 + ClCl ⇌ N=Cc1ccc(N)cc1Cl + Cl", "delta_h_kj_per_mol": -119.5}
{"reaction": "N=Cc1ccc(N)cc1 + ClCl ⇌ N=Cc1ccc(N)c(Cl)c1 + Cl", "delta_h_kj_per_mol": -127.0}
{"reaction": "N=Cc1ccc(N)cc1 + O[N+](=O)[O-] ⇌ N=Cc1ccc(N)cc1[N+](=O)[O-] + O", "delta_h_kj_per_mol": -110.8}
{"reaction": "N=Cc1ccc(N)cc1 + O[N+](=O)[O-] ⇌ N=Cc1ccc(N)c([N+](=O)[O-])c1 + O", "delta_h_kj_per_mol": -136.0}
{"reaction": "N=Cc1ccc(N)cc1 + C ⇌ C=N + Cc1ccc(N)cc1", "delta_h_kj_per_mol": 50.3}
{"reaction": "N=Cc1ccc(N)cc1 + [H][H] ⇌ NCc1ccc(N)cc1", "delta_h_kj_per_mol": -76.3}
{"reaction": "CCN1CCOC(F)C1 + C ⇌ CC + CN1CCOC(F)C1", "delta_h_kj_per_mol": 15.0}
{"reaction": "CCN1CCOC(F)C1 + ClCl ⇌ FC1CN(CCCl)CCO1 + Cl", "delta_h_kj_per_mol": -112.6}
{"reaction": "CCN1CCOC(F)C1 + ClCl ⇌ CC(Cl)N1CCOC(F)C1 + Cl", "delta_h_kj_per_mol": -142.0}